Isomers, computed (isolated molecules, 298.15 K):

C11H11F3N8O (±0.3 kcal/mol)

isomer: relative enthalpy (kcal/mol)
- O=C(N[C@H]1CC[C@H]1[C@@H](c1ccnnn1)C(F)(F)F)c1nnn[nH]1: 3.0
- O=C(N[C@H]1CC[C@H]1[C@H](c1ccnnn1)C(F)(F)F)c1nnn[nH]1: 6.0
- O=C(N[C@H]1CC[C@@H]1[C@@H](c1ccnnn1)C(F)(F)F)c1nnn[nH]1: 2.7
- O=C(N[C@H]1CC[C@@H]1[C@H](c1ccnnn1)C(F)(F)F)c1nnn[nH]1: 0.0

C11H17BO4 (±0.7 kcal/mol)

- COC(Cc1ccc(C)cc1)(OC)B(O)O: 6.7
- COC(CB(O)O)(OC)c1ccc(C)cc1: 0.0

C10H13NO2 (±0.6 kcal/mol)

- O=[N+]([O-])/C=C/C=C/C=C/C1CCC1: 98.3
- C#CC[C@H]1C(=O)NC(=O)[C@@H]1C(C)C: 0.0
- COc1ccc(COC(C)=N)cc1: 5.9
- C=C[C@H](CC(=O)O)C[C@H](C#N)C=C: 7.9
- CCc1cccc(CC[N+](=O)[O-])c1: 43.2

C18H25NO3S2 (±0.3 kcal/mol)

- C#C[C@](C)(c1csc(O)n1)[C@]12CS[C@]1([C@@H](CO)C(C)(C)C)CCO2: 48.2
- C#C[C@](C)(c1csc(O)n1)[C@@]12CS[C@]1([C@H](CO)C(C)(C)C)CCO2: 2.1
- C#C[C@](C)(c1csc(O)n1)[C@]12CS[C@@]1([C@@H](CO)C(C)(C)C)CCO2: 0.0
- C#C[C@](C)(c1csc(O)n1)[C@]12CS[C@@]1([C@H](CO)C(C)(C)C)CCO2: 4.7

C9H18OSi (±0.2 kcal/mol)

- CC(=O)C[C@H]1C[C@@H]1[Si](C)(C)C: 0.0
- CC(=O)C[C@H]1C[C@H]1[Si](C)(C)C: 1.6

C10H14N4O2 (±0.3 kcal/mol)

- C=C[C@H]1OCC[C@@H]1NC(=O)Cn1cnnc1: 1.7
- C=C[C@H]1OCC[C@H]1NC(=O)Cn1cnnc1: 0.0

C2H8BN (±0.2 kcal/mol)

- BCCN: 50.7
- CCBN: 0.0
- CBCN: 39.7

C10H11NO4 (±0.2 kcal/mol)

- O=[N+]([O-])c1ccc(C/C(O)=C\CO)cc1: 3.5
- O=[N+]([O-])c1ccc(C/C(O)=C/CO)cc1: 0.0